Acidities, computed (isolated molecules, 298.15 K, ±0.02 eV)

O=CCNCc1ccccc1

| ion formed | atom | deprotonation enthalpy (eV) |
| --- | --- | --- |
| O=C[CH-]NCc1ccccc1 | C | 15.539 |
| O=CC[N-]Cc1ccccc1 | N | 16.183 |

C=CCC=CC(=O)CBr

| ion formed | atom | deprotonation enthalpy (eV) |
| --- | --- | --- |
| C=CCC=CC(=O)[CH-]Br | C | 15.394 |

NNC1CCNCO1

| ion formed | atom | deprotonation enthalpy (eV) |
| --- | --- | --- |
| NNC1CC[N-]CO1 | N | 16.423 |
| [NH-]NC1CCNCO1 | N | 17.038 |

NCCC=NCO

| ion formed | atom | deprotonation enthalpy (eV) |
| --- | --- | --- |
| NCCC=NC[O-] | O | 15.801 |
| [NH-]CCC=NCO | N | 16.867 |